Conformers, computed (gas phase, atoms numbered as in the SMILES, hydrogens last, from a machine-learned potential, ±0.1 kcal/mol)

C=C[C@H](C#CC)N/C=C\[N+](=O)[O-]

{"conformer": "1", "shape": "C1-C2-C3-C4 1°; C2-C3-N7-C8 58°; C3-N7-C8-C9 166°; C8-C9-N10-O11 -179°; hydrogen bond N7-H···O12 1.95 Å", "relative_energy_kcal_per_mol": 0.00}
{"conformer": "2", "shape": "C1-C2-C3-C4 0°; C2-C3-N7-C8 -151°; C3-N7-C8-C9 -167°; C8-C9-N10-O11 -1°; hydrogen bond N7-H···O11 1.97 Å", "relative_energy_kcal_per_mol": 0.17}
{"conformer": "3", "shape": "C1-C2-C3-C4 -122°; C2-C3-N7-C8 -59°; C3-N7-C8-C9 -175°; C8-C9-N10-O11 0°; hydrogen bond N7-H···O11 1.97 Å", "relative_energy_kcal_per_mol": 0.49}
{"conformer": "4", "shape": "C1-C2-C3-C4 -122°; C2-C3-N7-C8 -57°; C3-N7-C8-C9 -174°; C8-C9-N10-O11 179°; hydrogen bond N7-H···O12 1.97 Å", "relative_energy_kcal_per_mol": 0.50}

O=C(O)Cc1cccnc1CCO

{"conformer": "1", "shape": "O1-C2-O3-H14 0°; O1-C2-C4-C5 -1°; C2-C4-C5-C6 102°; N9-C10-C11-C12 -9°; C10-C11-C12-O13 65°; hydrogen bond O13-H···N9 2.08 Å", "relative_energy_kcal_per_mol": 0.00}
{"conformer": "2", "shape": "O1-C2-O3-H14 1°; O1-C2-C4-C5 12°; C2-C4-C5-C6 -110°; N9-C10-C11-C12 -21°; C10-C11-C12-O13 68°; hydrogen bond O13-H···N9 2.04 Å", "relative_energy_kcal_per_mol": 0.30}
{"conformer": "3", "shape": "O1-C2-O3-H14 -1°; O1-C2-C4-C5 92°; C2-C4-C5-C6 -79°; N9-C10-C11-C12 11°; C10-C11-C12-O13 -67°; hydrogen bond O13-H···N9 2.08 Å", "relative_energy_kcal_per_mol": 0.40}
{"conformer": "4", "shape": "O1-C2-O3-H14 179°; O1-C2-C4-C5 -106°; C2-C4-C5-C6 59°; N9-C10-C11-C12 -81°; C10-C11-C12-O13 -69°; hydrogen bond O3-H···O13 1.79 Å", "relative_energy_kcal_per_mol": 0.98}